Conformers, calculated (isolated molecules, atoms numbered as in the SMILES, hydrogens last, from a machine-learned potential, ±0.4 kJ/mol):

CP(C)C[C@H](CN)c1ccc([N+](=O)[O-])cc1:

conformer	shape	energy above the lowest (kJ/mol)
1	C1-P2-C4-C5 172°; P2-C4-C5-C6 -171°; C4-C5-C6-N7 178°; C5-C6-N7-H28 59°; C4-C5-C8-C9 -114°	0.0
2	C1-P2-C4-C5 74°; P2-C4-C5-C6 -175°; C4-C5-C6-N7 174°; C5-C6-N7-H28 -174°; C4-C5-C8-C9 -122°	1.8
3	C1-P2-C4-C5 -176°; P2-C4-C5-C6 -70°; C4-C5-C6-N7 174°; C5-C6-N7-H28 -172°; C4-C5-C8-C9 -124°	1.9
4	C1-P2-C4-C5 -90°; P2-C4-C5-C6 -168°; C4-C5-C6-N7 -53°; C5-C6-N7-H28 77°; C4-C5-C8-C9 -111°	3.9
5	C1-P2-C4-C5 175°; P2-C4-C5-C6 -170°; C4-C5-C6-N7 64°; C5-C6-N7-H28 74°; C4-C5-C8-C9 -116°	5.3

CS(=O)(=O)[C@H](CN)CB(O)O:

conformer	shape	energy above the lowest (kJ/mol)
1	C1-S2-C5-C6 -80°; S2-C5-C6-N7 69°; C5-C6-N7-H18 -163°; S2-C5-C8-B9 -70°; C5-C8-B9-O10 -47°	0.0
2	C1-S2-C5-C6 -66°; S2-C5-C6-N7 -172°; C5-C6-N7-H18 169°; S2-C5-C8-B9 -167°; C5-C8-B9-O10 -146°	2.0
3	C1-S2-C5-C6 -80°; S2-C5-C6-N7 69°; C5-C6-N7-H18 -164°; S2-C5-C8-B9 -68°; C5-C8-B9-O10 -42°	11.9

CS(=O)(=O)[C@H](CN)CC(F)(F)F:

conformer	shape	energy above the lowest (kJ/mol)
1	C1-S2-C5-C6 73°; S2-C5-C6-N7 -79°; C5-C6-N7-H19 -87°; S2-C5-C8-C9 -166°; C5-C8-C9-F10 172°	0.0
2	C1-S2-C5-C6 -89°; S2-C5-C6-N7 54°; C5-C6-N7-H19 153°; S2-C5-C8-C9 -156°; C5-C8-C9-F10 177°	1.3
3	C1-S2-C5-C6 -170°; S2-C5-C6-N7 -75°; C5-C6-N7-H19 67°; S2-C5-C8-C9 -122°; C5-C8-C9-F10 -58°	1.9
4	C1-S2-C5-C6 -65°; S2-C5-C6-N7 -72°; C5-C6-N7-H19 49°; S2-C5-C8-C9 -170°; C5-C8-C9-F10 51°; hydrogen bond N7-H···O4 2.25 Å	2.8
5	C1-S2-C5-C6 -140°; S2-C5-C6-N7 -63°; C5-C6-N7-H19 -55°; S2-C5-C8-C9 -91°; C5-C8-C9-F10 66°	11.5

CS(=O)(=O)[C@H](CN)CCCO:

conformer	shape	energy above the lowest (kJ/mol)
1	C1-S2-C5-C6 -70°; S2-C5-C6-N7 70°; C5-C6-N7-H18 -171°; S2-C5-C8-C9 -126°; C5-C8-C9-C10 80°; hydrogen bond O11-H···O3 1.94 Å	0.0
2	C1-S2-C5-C6 64°; S2-C5-C6-N7 170°; C5-C6-N7-H18 -71°; S2-C5-C8-C9 -118°; C5-C8-C9-C10 76°; hydrogen bond O11-H···O3 1.96 Å	6.6
3	C1-S2-C5-C6 74°; S2-C5-C6-N7 -77°; C5-C6-N7-H18 164°; S2-C5-C8-C9 -168°; C5-C8-C9-C10 64°	7.4
4	C1-S2-C5-C6 -140°; S2-C5-C6-N7 77°; C5-C6-N7-H18 -74°; S2-C5-C8-C9 -66°; C5-C8-C9-C10 -71°; hydrogen bond N7-H···O4 2.17 Å	9.5
5	C1-S2-C5-C6 82°; S2-C5-C6-N7 72°; C5-C6-N7-H18 -56°; S2-C5-C8-C9 -60°; C5-C8-C9-C10 171°; hydrogen bond N7-H···O4 2.16 Å	10.2